Calculated bonds broken and formed (gas phase, 298.15 K, bond dissociation enthalpies in kcal/mol, ±0.6 kcal/mol)

C=C(C)C1CC1c1ccc(N)cc1 + chloromethane (CCl) → methane (C) + C=C(C)C1(Cl)CC1c1ccc(N)cc1: ΔH -6.0 kcal/mol
  broken: H-C in C=C(C)C1CC1c1ccc(N)cc1 95.1, C-Cl in chloromethane (CCl) 83.6
  formed: H-C in methane (C) 104.7, C-Cl in C=C(C)C1(Cl)CC1c1ccc(N)cc1 80.0